**Geometry and vibrations, computed (gas phase, Å, at the energy minimum)**

C[C@@H](c1nnsn1)[C@@]1(C)[C@H](Cl)CSC[C@H]1O[C@@H](NN)OC(F)(F)F, C11H17ClF3N5O2S2:

Harmonic vibrations (cm^-1): 17, 28, 37, 40, 60, 65, 75, 84, 98, 132, 146, 155, 166, 191, 209, 221, 232, 247, 259, 265, 275, 295, 310, 325, 352, 354, 368, 400, 422, 437, 456, 496, 523, 530, 550, 562, 596, 620, 631, 641, 679, 683, 704, 707, 741, 772, 791, 795, 812, 825, 873, 885, 897, 904, 946, 948, 985, 988, 1006, 1031, 1041, 1056, 1068, 1091, 1107, 1145, 1151, 1170, 1176, 1186, 1194, 1207, 1216, 1231, 1244, 1265, 1278, 1281, 1308, 1317, 1329, 1334, 1341, 1353, 1366, 1369, 1382, 1407, 1419, 1424, 1430, 1472, 1489, 1491, 1502, 1506, 1510, 1514, 1522, 1680, 3046, 3050, 3052, 3054, 3056, 3076, 3098, 3101, 3118, 3122, 3124, 3137, 3148, 3169, 3469, 3525, 3586
Zero-point energy: 809.5 kJ/mol
Entropy at 298.15 K (vibrations below 60 cm^-1 counted as 60): 682.3 J/(mol K)
Rotational constants (GHz): 0.253, 0.163, 0.135

41
C11H17ClF3N5O2S2
H 1.52 2.03 2.35
H 1.72 1.46 -1.11
N -2.43 1.15 -0.81
O -0.85 1.24 2.81
C -1.03 -1.68 -0.36
H -0.65 -2.22 0.51
F -1.61 -0.28 4.24
C 0.94 -0.19 0.06
C 2.09 0.66 -0.48
C -1.45 -0.48 -3.07
N 1.69 1.02 4.05
C -1.19 1.30 -1.38
N -0.67 2.51 -1.35
S -1.71 3.43 -0.53
H 0.33 0.60 -2.59
H 2.62 1.10 0.37
C 1.01 -1.85 -1.81
N -2.85 2.25 -0.28
H -1.78 0.28 -3.77
Cl 1.58 -3.21 -0.78
H 1.89 -0.52 -3.25
C -1.92 0.53 3.21
C 0.10 -0.88 -1.02
H 0.17 -0.54 2.55
C 0.23 0.50 2.22
N 1.47 1.06 2.65
H 2.82 -1.98 -2.95
H 1.36 -0.97 0.70
H -1.44 -2.41 -1.05
H -2.33 -0.90 -2.58
H 0.41 -2.34 -2.58
H 2.07 0.11 4.28
F -2.42 -0.25 2.26
H -0.96 -1.26 -3.65
C 2.22 -1.20 -2.47
C -0.49 0.15 -2.05
F -2.85 1.37 3.62
S 3.32 -0.35 -1.32
H -1.83 -1.02 -0.03
H 0.81 1.13 4.55
O 0.07 0.64 0.86

C=C[C@@H](S/C=C/B(O)O)C1CCC1, C9H15BO2S:

Harmonic vibrations (cm^-1): 24, 28, 53, 73, 92, 98, 124, 142, 191, 201, 258, 269, 285, 365, 401, 439, 441, 498, 502, 549, 638, 643, 672, 763, 792, 806, 830, 851, 876, 900, 933, 937, 939, 966, 977, 987, 1012, 1016, 1034, 1044, 1073, 1151, 1173, 1190, 1207, 1217, 1254, 1259, 1266, 1280, 1283, 1294, 1315, 1320, 1378, 1386, 1415, 1461, 1483, 1490, 1515, 1617, 1685, 3042, 3061, 3066, 3070, 3075, 3115, 3124, 3126, 3136, 3141, 3154, 3161, 3237, 3864, 3897
Zero-point energy: 607.9 kJ/mol
Entropy at 298.15 K (vibrations below 60 cm^-1 counted as 60): 515.7 J/(mol K)
Rotational constants (GHz): 1.441, 0.289, 0.263

28
C9H15BO2S
H 0.58 -0.17 2.59
B 0.53 4.38 -0.14
H 0.72 -2.41 -1.37
C -0.11 -2.17 -0.70
S 0.28 0.41 -1.40
C 0.40 1.89 -0.49
H 0.45 1.77 0.59
H 2.31 -1.12 0.23
H 0.52 5.69 -1.59
C -1.99 -3.00 -0.00
H -0.17 -3.09 1.36
C -1.54 -2.29 -1.30
C 1.41 -0.82 0.76
H 2.40 -0.50 2.59
H -2.03 -1.36 -1.57
C 0.43 3.12 -1.04
H -1.55 -2.96 -2.15
C 1.47 -0.48 2.05
H -2.63 -3.87 -0.11
H 0.39 3.20 -2.12
O 0.58 4.23 1.22
H 0.63 5.08 1.66
C -0.50 -3.25 0.33
C 0.16 -0.82 -0.05
H -0.69 -0.53 0.58
O 0.56 5.65 -0.64
H -2.45 -2.31 0.70
H -0.17 -4.24 0.01

C=C[C@@H](S/C=C\B(O)O)C1CCC1, C9H15BO2S:

Harmonic vibrations (cm^-1): 24, 39, 59, 73, 84, 100, 135, 162, 185, 253, 271, 281, 312, 372, 409, 434, 439, 570, 604, 621, 648, 672, 682, 722, 766, 776, 793, 827, 837, 911, 937, 942, 950, 964, 995, 999, 1017, 1036, 1058, 1090, 1097, 1151, 1170, 1185, 1208, 1213, 1253, 1258, 1263, 1273, 1290, 1298, 1312, 1320, 1389, 1410, 1429, 1461, 1482, 1490, 1517, 1620, 1685, 3041, 3053, 3056, 3062, 3072, 3120, 3124, 3136, 3138, 3142, 3154, 3156, 3238, 3736, 3855
Zero-point energy: 609.6 kJ/mol
Entropy at 298.15 K (vibrations below 60 cm^-1 counted as 60): 509.4 J/(mol K)
Rotational constants (GHz): 1.141, 0.355, 0.286

28
C9H15BO2S
C 0.35 0.46 -0.57
H -2.50 3.53 0.36
O -0.62 -2.74 2.56
H -0.58 0.05 -0.99
H -0.95 4.07 1.04
H 2.00 0.29 -3.62
H 0.28 -0.26 -3.21
H -0.89 1.83 2.15
B -0.09 -3.68 1.73
H 2.34 1.00 -1.31
C -0.64 2.88 -0.76
H 0.85 -4.24 -0.26
H -1.89 1.16 0.85
C -1.12 1.89 1.09
C 1.22 0.18 -2.89
C 1.39 0.57 -1.63
H 1.45 -2.10 -1.11
S 0.90 -0.68 0.76
H -0.70 -5.09 2.90
H -1.28 2.41 -1.52
H -0.47 -1.84 2.23
C 0.63 -3.38 0.37
C 1.00 -2.19 -0.13
O -0.23 -5.00 2.07
C -1.45 3.27 0.49
H -0.02 3.63 -1.24
C 0.06 1.79 0.09
H 0.97 2.19 0.54